## Conformers, computed (gas phase, atoms numbered as in the SMILES, hydrogens last, ±0.4 kJ/mol)

### O=C(O)c1ccc2nnccc2n1

conformer	shape	ΔE (kJ/mol)
1	O1-C2-O3-H14 180°; O1-C2-C4-C5 0°; hydrogen bond O3-H···N13 2.00 Å	0.0
2	O1-C2-O3-H14 0°; O1-C2-C4-C5 -1°	12.1
3	O1-C2-O3-H14 0°; O1-C2-C4-C5 180°	18.5

18
O=C(O)c1ccc2nnccc2n1 conformer 1, 0.0 kJ/mol
O 3.315 2.045 0.492
C 2.375 1.521 1.023
O 2.182 1.523 2.342
C 1.303 0.800 0.246
C 1.395 0.738 -1.166
C 0.409 0.088 -1.851
C -0.654 -0.490 -1.117
N -1.637 -1.134 -1.809
N -2.627 -1.673 -1.163
C -2.676 -1.594 0.196
C -1.730 -0.967 0.963
C -0.654 -0.377 0.287
N 0.335 0.274 0.961
H 1.355 1.037 2.500
H 2.238 1.208 -1.649
H 0.405 -0.002 -2.928
H -3.538 -2.074 0.635
H -1.796 -0.922 2.040

18
O=C(O)c1ccc2nnccc2n1 conformer 2, 12.1 kJ/mol
O -0.367 -2.782 -2.574
C -0.837 -2.276 -1.586
O -1.945 -2.714 -0.983
C -0.221 -1.081 -0.917
C 0.971 -0.565 -1.491
C 1.558 0.522 -0.911
C 0.948 1.079 0.237
N 1.534 2.165 0.818
N 0.993 2.695 1.874
C -0.151 2.167 2.390
C -0.800 1.081 1.865
C -0.235 0.490 0.726
N -0.819 -0.594 0.144
H -2.243 -3.475 -1.497
H 1.374 -1.047 -2.367
H 2.464 0.972 -1.290
H -0.517 2.682 3.266
H -1.707 0.681 2.295

18
O=C(O)c1ccc2nnccc2n1 conformer 3, 18.5 kJ/mol
O -0.275 -2.544 2.502
C -0.163 -2.552 1.310
O -0.112 -3.686 0.577
C -0.062 -1.328 0.440
C 0.073 -1.455 -0.969
C 0.164 -0.320 -1.725
C 0.118 0.928 -1.067
N 0.209 2.062 -1.820
N 0.168 3.221 -1.236
C 0.035 3.298 0.118
C -0.061 2.208 0.943
C -0.019 0.944 0.335
N -0.109 -0.187 1.084
H -0.182 -4.413 1.208
H 0.101 -2.437 -1.414
H 0.268 -0.341 -2.801
H 0.012 4.307 0.502
H -0.164 2.294 2.014

### CCc1ncc(C(C)(C)CC)nn1

conformer	shape	ΔE (kJ/mol)
1	C1-C2-C3-N4 82°; C5-C6-C7-C8 120°; C6-C7-C10-C11 61°	0.0
2	C1-C2-C3-N4 84°; C5-C6-C7-C8 4°; C6-C7-C10-C11 -61°	0.2
3	C1-C2-C3-N4 -75°; C5-C6-C7-C8 52°; C6-C7-C10-C11 -179°	5.1
4	C1-C2-C3-N4 76°; C5-C6-C7-C8 52°; C6-C7-C10-C11 179°	5.2
5	C1-C2-C3-N4 69°; C5-C6-C7-C8 58°; C6-C7-C10-C11 180°	7.2

### C=C/C=C(/OC)C(=O)Cl

conformer	shape	ΔE (kJ/mol)
1	C1-C2-C3-C4 180°; C3-C4-O5-C6 0°; C3-C4-C7-O8 15°	0.0
2	C1-C2-C3-C4 -179°; C3-C4-O5-C6 113°; C3-C4-C7-O8 -25°	7.8
3	C1-C2-C3-C4 -46°; C3-C4-O5-C6 -4°; C3-C4-C7-O8 -55°	21.9
4	C1-C2-C3-C4 -45°; C3-C4-O5-C6 131°; C3-C4-C7-O8 -57°	28.7

16
C=C/C=C(/OC)C(=O)Cl conformer 1, 0.0 kJ/mol
C 1.492 -0.868 -2.302
C 1.232 -0.919 -0.988
C 0.214 -0.076 -0.393
C -0.164 -0.021 0.904
O -1.135 0.779 1.397
C -1.807 1.619 0.478
C 0.455 -0.873 1.956
O 1.476 -1.475 1.855
Cl -0.479 -0.962 3.457
H 2.246 -1.500 -2.747
H 0.956 -0.194 -2.957
H 1.784 -1.593 -0.352
H -0.305 0.571 -1.087
H -2.543 2.162 1.061
H -1.114 2.320 0.011
H -2.308 1.031 -0.293

16
C=C/C=C(/OC)C(=O)Cl conformer 2, 7.8 kJ/mol
C 0.673 2.746 1.425
C -0.103 1.772 0.930
C 0.450 0.740 0.078
C -0.194 -0.287 -0.512
O 0.483 -1.095 -1.373
C 0.645 -2.431 -0.900
C -1.658 -0.499 -0.357
O -2.337 -0.130 0.547
Cl -2.391 -1.361 -1.732
H 0.266 3.518 2.060
H 1.731 2.787 1.202
H -1.155 1.738 1.169
H 1.507 0.812 -0.153
H 1.137 -2.979 -1.696
H -0.319 -2.894 -0.686
H 1.264 -2.438 -0.002

16
C=C/C=C(/OC)C(=O)Cl conformer 3, 21.9 kJ/mol
C -1.542 0.321 2.047
C -1.241 1.070 0.984
C -0.496 0.596 -0.186
C 0.635 -0.123 -0.134
O 1.311 -0.659 -1.172
C 0.719 -0.508 -2.451
C 1.348 -0.419 1.149
O 1.716 0.372 1.949
Cl 1.633 -2.159 1.378
H -2.085 0.734 2.883
H -1.254 -0.721 2.103
H -1.591 2.095 0.943
H -0.903 0.841 -1.158
H 1.357 -1.051 -3.139
H 0.677 0.544 -2.737
H -0.286 -0.931 -2.459

16
C=C/C=C(/OC)C(=O)Cl conformer 4, 28.7 kJ/mol
C 0.368 0.006 2.713
C -0.710 0.396 2.030
C -1.063 -0.085 0.694
C -0.220 -0.221 -0.338
O -0.607 -0.856 -1.475
C -0.315 -0.143 -2.676
C 1.205 0.234 -0.281
O 1.604 1.323 -0.044
Cl 2.341 -1.092 -0.669
H 1.058 -0.725 2.314
H 0.578 0.404 3.695
H -1.407 1.088 2.487
H -2.085 -0.395 0.513
H -0.686 -0.757 -3.489
H 0.760 0.002 -2.799
H -0.821 0.822 -2.676

### COCCC(=O)/N=C\OC(F)(F)F

conformer	shape	ΔE (kJ/mol)
1	C1-O2-C3-C4 178°; O2-C3-C4-C5 -60°; C3-C4-C5-O6 157°; C4-C5-N7-C8 112°; N7-C8-O9-C10 -167°	0.0
2	C1-O2-C3-C4 -179°; O2-C3-C4-C5 -180°; C3-C4-C5-O6 0°; C4-C5-N7-C8 95°; N7-C8-O9-C10 -180°	0.6
3	C1-O2-C3-C4 -179°; O2-C3-C4-C5 180°; C3-C4-C5-O6 3°; C4-C5-N7-C8 95°; N7-C8-O9-C10 180°	0.7
4	C1-O2-C3-C4 -66°; O2-C3-C4-C5 -49°; C3-C4-C5-O6 144°; C4-C5-N7-C8 115°; N7-C8-O9-C10 -173°	3.4

### CS(=O)(=O)[C@@]1(/C=N\O)CC[C@H]1Br

conformer	shape	ΔE (kJ/mol)
1	C1-S2-C5-C6 62°; S2-C5-C6-N7 -99°; C6-N7-O8-H17 -178°	0.0
2	C1-S2-C5-C6 61°; S2-C5-C6-N7 175°; C6-N7-O8-H17 -179°	10.3
3	C1-S2-C5-C6 50°; S2-C5-C6-N7 89°; C6-N7-O8-H17 -178°	11.4
4	C1-S2-C5-C6 -66°; S2-C5-C6-N7 173°; C6-N7-O8-H17 179°	17.8

### CSc1cccc(/N=C/c2n[nH]cc2CNc2ccccn2)c1

conformer	shape	ΔE (kJ/mol)
1	C1-S2-C3-C4 180°; C6-C7-N8-C9 -43°; N8-C9-C10-N11 -173°; C13-C14-C15-N16 115°; C14-C15-N16-C17 -68°; hydrogen bond N16-H···N8 2.22 Å	0.0
2	C1-S2-C3-C4 178°; C6-C7-N8-C9 40°; N8-C9-C10-N11 170°; C13-C14-C15-N16 -112°; C14-C15-N16-C17 69°; hydrogen bond N16-H···N8 2.27 Å	0.0
3	C1-S2-C3-C4 0°; C6-C7-N8-C9 137°; N8-C9-C10-N11 -173°; C13-C14-C15-N16 114°; C14-C15-N16-C17 -68°; hydrogen bond N16-H···N8 2.25 Å	1.0
4	C1-S2-C3-C4 56°; C6-C7-N8-C9 43°; N8-C9-C10-N11 172°; C13-C14-C15-N16 -114°; C14-C15-N16-C17 68°; hydrogen bond N16-H···N8 2.24 Å	5.7
5	C1-S2-C3-C4 179°; C6-C7-N8-C9 42°; N8-C9-C10-N11 178°; C13-C14-C15-N16 -116°; C14-C15-N16-C17 63°; hydrogen bond N16-H···N8 2.29 Å	9.6